**Conformers (computed, gas phase, atoms numbered as in the SMILES, hydrogens last, from a machine-learned potential, ±0.004 eV)**

**CO[C@@H]1O[C@@H]1CC(C)=O**

conformer: shape | relative energy (eV)
1: C1-O2-C3-O4 -78°; O4-C5-C6-C7 -167°; C5-C6-C7-C8 170° | 0.000
2: C1-O2-C3-O4 -79°; O4-C5-C6-C7 74°; C5-C6-C7-C8 -87° | 0.008
3: C1-O2-C3-O4 -79°; O4-C5-C6-C7 88°; C5-C6-C7-C8 -161° | 0.016
4: C1-O2-C3-O4 -79°; O4-C5-C6-C7 -159°; C5-C6-C7-C8 114° | 0.017
5: C1-O2-C3-O4 -78°; O4-C5-C6-C7 61°; C5-C6-C7-C8 30° | 0.053

**O=C[C@@H]1C[C@@H](C=O)C(=O)O1**

1: O1-C2-C3-C4 -31°; C4-C5-C6-O7 -8° | 0.000
2: O1-C2-C3-C4 -91°; C4-C5-C6-O7 -3° | 0.007
3: O1-C2-C3-C4 92°; C4-C5-C6-O7 -10° | 0.030
4: O1-C2-C3-C4 107°; C4-C5-C6-O7 -1° | 0.079

**O=C[C@@H]1C[C@H](C=O)C(=O)O1**

1: O1-C2-C3-C4 -92°; C4-C5-C6-O7 8° | 0.000
2: O1-C2-C3-C4 102°; C4-C5-C6-O7 12° | 0.023
3: O1-C2-C3-C4 -48°; C4-C5-C6-O7 -82° | 0.069
4: O1-C2-C3-C4 110°; C4-C5-C6-O7 10° | 0.098

**NC(=O)c1cc(NC(=O)C2NCCCN2)ccc1S(N)(=O)=O**

1: H23-N1-C2-O3 13°; N1-C2-C4-C5 -58°; C5-C6-N7-C8 -176°; C6-N7-C8-O9 -3°; N7-C8-C10-N11 -95°; C8 on C10 equatorial; hydrogen bond N7-H···N15 2.13 Å; hydrogen bond N20-H···O3 2.00 Å | 0.000
2: H23-N1-C2-O3 171°; N1-C2-C4-C5 -134°; C5-C6-N7-C8 -176°; C6-N7-C8-O9 -1°; N7-C8-C10-N11 -28°; C8 on C10 axial; hydrogen bond N1-H···O21 2.03 Å; hydrogen bond N7-H···N11 2.12 Å | 0.068
3: H23-N1-C2-O3 -8°; N1-C2-C4-C5 52°; C5-C6-N7-C8 -5°; C6-N7-C8-O9 2°; N7-C8-C10-N11 130°; hydrogen bond N7-H···N15 2.06 Å; hydrogen bond N20-H···O3 1.95 Å | 0.080
4: H23-N1-C2-O3 -12°; N1-C2-C4-C5 55°; C5-C6-N7-C8 179°; C6-N7-C8-O9 1°; N7-C8-C10-N11 163°; C8 on C10 axial; hydrogen bond N7-H···N15 2.10 Å; hydrogen bond N20-H···O3 2.07 Å | 0.124
5: H23-N1-C2-O3 175°; N1-C2-C4-C5 142°; C5-C6-N7-C8 172°; C6-N7-C8-O9 3°; N7-C8-C10-N11 100°; C8 on C10 equatorial; hydrogen bond N1-H···O22 1.97 Å | 0.161

**N#CCCC(=S)C#N**

1: C2-C3-C4-C5 69°; C3-C4-C5-S6 7° | 0.000
2: C2-C3-C4-C5 179°; C3-C4-C5-S6 119° | 0.026

**CO/C(CN)=N/Cc1ccc(C#N)cc1**

1: C1-O2-C3-C4 -175°; O2-C3-C4-N5 77°; C3-C4-N5-H21 -57°; C3-N6-C7-C8 78°; N6-C7-C8-C9 -133° | 0.000
2: C1-O2-C3-C4 -179°; O2-C3-C4-N5 112°; C3-C4-N5-H21 -176°; C3-N6-C7-C8 118°; N6-C7-C8-C9 -115° | 0.023
3: C1-O2-C3-C4 180°; O2-C3-C4-N5 49°; C3-C4-N5-H21 -54°; C3-N6-C7-C8 168°; N6-C7-C8-C9 9° | 0.026
4: C1-O2-C3-C4 179°; O2-C3-C4-N5 -102°; C3-C4-N5-H21 64°; C3-N6-C7-C8 89°; N6-C7-C8-C9 34° | 0.037
5: C1-O2-C3-C4 -177°; O2-C3-C4-N5 69°; C3-C4-N5-H21 -178°; C3-N6-C7-C8 -84°; N6-C7-C8-C9 -17° | 0.045